Calculated positions (bohr), a molecule relaxed and distorted. Atoms in the order of the SMILES, hydrogens last

## O=C(/C=C\[C@@H](O)c1ccccc1)c1ccco1

0.3017 hartree higher:
atom,x (bohr),y (bohr),z (bohr)
O1,2.884,-2.691,-2.214
C2,1.793,-3.829,-0.308
C3,-0.719,-2.993,0.883
C4,-1.706,-0.753,-0.049
C5,-0.268,1.593,-1.620
O6,-0.437,0.580,-4.251
C7,-1.564,3.975,-1.126
C8,-1.711,5.239,0.975
C9,-2.854,7.496,1.541
C10,-3.877,8.732,-0.311
C11,-4.464,7.602,-2.970
C12,-3.133,5.261,-3.245
C13,2.951,-5.808,1.260
C14,5.254,-7.011,0.811
C15,5.648,-8.779,2.661
C16,3.714,-8.495,4.266
O17,1.857,-6.727,3.438
H18,-1.566,-4.046,1.829
H19,-3.512,-0.101,0.702
H20,1.452,1.603,-1.091
H21,0.556,-0.627,-4.162
H22,-0.360,4.122,2.582
H23,-2.525,8.477,3.293
H24,-4.911,10.319,-0.154
H25,-5.274,8.266,-4.115
H26,-3.236,4.136,-5.036
H27,6.512,-6.369,-0.765
H28,7.012,-10.129,2.860
H29,2.911,-9.168,5.983

Relaxed:
atom,x (bohr),y (bohr),z (bohr)
O1,2.750,-2.871,-2.258
C2,1.751,-3.710,-0.343
C3,-0.705,-2.814,0.625
C4,-1.703,-0.563,0.025
C5,-0.488,1.395,-1.677
O6,-0.672,0.661,-4.238
C7,-1.718,3.940,-1.318
C8,-1.511,5.135,1.023
C9,-2.654,7.461,1.439
C10,-4.021,8.616,-0.488
C11,-4.227,7.432,-2.823
C12,-3.081,5.100,-3.242
C13,3.031,-5.708,1.079
C14,5.289,-6.884,0.685
C15,5.584,-8.640,2.696
C16,3.484,-8.400,4.159
O17,1.908,-6.628,3.213
H18,-1.697,-4.053,1.909
H19,-3.530,-0.079,0.814
H20,1.507,1.559,-1.148
H21,0.478,-0.749,-4.390
H22,-0.441,4.242,2.523
H23,-2.473,8.374,3.258
H24,-4.913,10.426,-0.173
H25,-5.283,8.323,-4.328
H26,-3.223,4.176,-5.055
H27,6.552,-6.509,-0.863
H28,7.138,-9.909,3.023
H29,2.866,-9.320,5.860